Computed tautomeric equilibria (isolated molecules, 298.15 K, from a machine-learned potential, ±0.7 kcal/mol)

tautomer A: tautomer B, ΔH (A to B) (kcal/mol), ΔG (A to B) (kcal/mol)
CS(=O)CC(=O)OC(O)=COc1ccccc1: CS(=O)CC(=O)OC(=O)COc1ccccc1, -16.0, -16.4
CS(=O)C=C(O)OC(O)=COc1ccccc1: CS(=O)CC(=O)OC(=O)COc1ccccc1, -31.1, -31.2
CS(=O)C=C(O)OC(=O)COc1ccccc1: CS(=O)CC(=O)OC(=O)COc1ccccc1, -11.2, -11.4